Bonds broken and formed, calculated (gas phase, 298.15 K, bond dissociation enthalpies in kJ/mol, ±2 kJ/mol)

COOC(C)CCS + S → SCS + COOC(C)C: ΔH 22 kJ/mol
  broken: C-C in COOC(C)CCS 355, S-H in S 380
  formed: C-S in SCS 282, C-H in COOC(C)C 431

CSC(C)CCC#N + O → CO + CSCCCC#N: ΔH 70 kJ/mol
  broken: C-C in CSC(C)CCC#N 346, O-H in O 496
  formed: C-O in CO 384, C-H in CSCCCC#N 388

CSC(C)CCC(N)=O + C → CNC(=O)CCC(C)SC + [H][H]: ΔH 75 kJ/mol
  broken: N-H in CSC(C)CCC(N)=O 467, C-H in C 438
  formed: N-C in CNC(=O)CCC(C)SC 395, H-H in [H][H] 435